Calculated positions (Å), displacements from the relaxed shape (Å), forces (eV/Å, ±0.009) and work on the way back, half of force times distance (eV), distorted molecules. Atoms in the order of the SMILES, hydrogens last

# C=C(C)CCO[N+](=O)[O-]

C1: at (-0.336, 0.009, -1.904); moved by (0.107, -0.104, -0.035); force (-1.986, 4.888, 5.465); work (0.456)
C2: at (-0.743, 0.475, -0.561); moved by (-0.013, 0.092, 0.032); force (1.632, -10.725, -5.210); work (0.587)
C3: at (-0.746, 1.733, -0.072); moved by (0.022, -0.047, -0.019); force (-0.797, 5.868, 3.993); work (0.185)
C4: at (-0.897, -0.808, 0.365); moved by (0.119, -0.082, -0.017); force (-7.252, 6.102, 0.212); work (0.683)
C5: at (0.132, -0.979, 1.275); moved by (-0.016, 0.051, -0.037); force (2.659, -0.163, 4.932); work (0.117)
O6: at (1.169, -1.609, 0.628); moved by (-0.086, -0.027, 0.055); force (3.360, 1.105, -0.378); work (0.170)
N7: at (2.290, -0.569, 0.175); moved by (0.095, 0.069, 0.051); force (-4.896, 0.082, 0.187); work (0.225)
O8: at (2.901, -1.151, -0.616); moved by (-0.078, -0.043, 0.033); force (2.942, -0.040, -1.246); work (0.134)
O9: at (2.048, 0.584, 0.456); moved by (-0.086, 0.103, -0.110); force (1.515, -1.105, 0.104); work (0.128)
H10: at (-0.283, 0.909, -2.451); moved by (-0.069, 0.006, 0.120); force (0.593, 0.354, -1.803); work (0.128)
H11: at (-0.469, -0.938, -2.296); moved by (-0.040, -0.035, -0.059); force (0.006, -1.627, -0.397); work (-0.040)
H12: at (-1.716, 2.033, 0.523); moved by (0.049, 0.019, 0.197); force (0.866, -0.614, -1.826); work (0.164)
H13: at (-0.158, 1.815, 0.992); moved by (-0.091, -0.084, 0.218); force (-0.116, 0.163, -2.922); work (0.320)
H14: at (-0.558, 2.468, -0.946); moved by (-0.048, -0.039, -0.126); force (0.097, -0.623, 2.081); work (0.121)
H15: at (-1.300, -1.717, 0.011); moved by (-0.028, -0.078, 0.165); force (0.174, -0.735, -1.338); work (0.084)
H16: at (-1.963, -0.419, 1.036); moved by (-0.092, 0.042, 0.025); force (2.766, -1.116, -1.238); work (0.166)
H17: at (0.488, -0.058, 1.976); moved by (0.006, 0.106, 0.103); force (-0.892, -2.130, -1.811); work (0.209)
H18: at (-0.096, -1.840, 1.891); moved by (0.011, -0.011, -0.113); force (-0.673, 0.316, 1.197); work (0.073)

Sum of the work: 3.911 eV. Energy above the relaxed shape: 4.162 eV

# O=C(O)[C@@H]1CC[C@H](OC(F)(F)F)C1

O1: at (2.367, 1.479, 1.210); moved by (-0.004, -0.058, -0.084); force (-0.436, 0.641, -2.609); work (-0.092)
C2: at (1.747, 1.829, 0.173); moved by (0.016, -0.046, -0.161); force (5.002, 6.138, 10.054); work (0.911)
O3: at (1.553, 3.194, -0.008); moved by (-0.039, 0.025, 0.018); force (-1.015, -1.863, -2.303); work (0.024)
C4: at (1.004, 1.017, -0.509); moved by (0.026, 0.045, 0.095); force (-6.527, -6.255, -7.899); work (0.601)
C5: at (-0.618, 1.220, -0.566); moved by (-0.077, -0.017, 0.006); force (1.306, 4.511, 3.004); work (0.080)
C6: at (-1.149, -0.033, -0.996); moved by (-0.031, 0.061, 0.046); force (0.883, -2.402, -3.746); work (0.173)
C7: at (-0.298, -1.001, -0.333); moved by (-0.028, 0.114, -0.035); force (-0.121, -6.442, -0.558); work (0.356)
O8: at (-0.810, -1.137, 0.961); moved by (-0.093, 0.046, -0.123); force (0.526, -1.512, 3.665); work (0.285)
C9: at (-1.430, -2.309, 1.400); moved by (0.064, -0.086, 0.016); force (-1.584, 4.414, 0.921); work (0.233)
F10: at (-1.844, -2.076, 2.673); moved by (0.050, 0.031, 0.037); force (1.742, -0.284, -0.075); work (-0.038)
F11: at (-2.531, -2.413, 0.777); moved by (0.051, -0.106, 0.175); force (-4.409, 0.413, -2.874); work (0.386)
F12: at (-0.958, -3.466, 1.239); moved by (-0.102, -0.071, -0.018); force (3.838, -2.387, 0.574); work (0.116)
C13: at (1.086, -0.563, -0.343); moved by (-0.055, -0.038, -0.055); force (-0.825, 4.801, 4.210); work (0.184)
H14: at (2.086, 3.719, 0.555); moved by (-0.001, 0.034, -0.069); force (1.002, 0.152, 1.147); work (0.037)
H15: at (1.236, 1.159, -1.570); moved by (-0.104, -0.035, 0.040); force (0.186, 0.218, -0.233); work (0.018)
H16: at (-0.976, 2.091, -1.241); moved by (-0.148, 0.007, -0.052); force (0.840, -1.121, 1.661); work (0.109)
H17: at (-0.813, 1.371, 0.629); moved by (0.050, -0.064, 0.178); force (-0.283, 0.054, -2.975); work (0.274)
H18: at (-2.153, -0.241, -0.797); moved by (0.028, -0.026, 0.051); force (-1.547, 0.012, 0.120); work (0.019)
H19: at (-0.902, -0.309, -2.079); moved by (0.044, -0.090, 0.035); force (-0.728, 1.151, 0.786); work (0.054)
H20: at (-0.245, -2.131, -0.712); moved by (0.064, -0.016, 0.009); force (-0.693, 2.275, -0.107); work (0.041)
H21: at (1.533, -0.728, 0.606); moved by (-0.074, -0.054, -0.077); force (0.241, -0.319, 1.004); work (0.039)
H22: at (1.762, -0.867, -0.982); moved by (0.004, 0.151, 0.054); force (2.600, -2.196, -3.766); work (0.262)

Sum of the work: 4.072 eV. Energy above the relaxed shape: 3.989 eV